Enthalpies of isomers, calculated (gas phase, 298.15 K)

**C6H11ClSi (±0.8 kJ/mol)**

isomer: enthalpy above the lowest of these (kJ/mol)
[SiH3][C@H]1C[C@H]1/C=C/CCl: 0
[SiH3][C@H]1C[C@@H]1/C=C/CCl: 1
[SiH3][C@H]1C[C@@H]1/C=C\CCl: 1
[SiH3][C@H]1C[C@H]1/C=C\CCl: 6

**C14H11N (±3 kJ/mol)**

C#CC/C=C/C(=C)c1ccc(C#N)cc1: 0
C#C[C@H]1C[C@H]1/C=C/c1ccc(C#N)cc1: 25
C#C/C=C\[C@H]1C[C@@H]1c1ccc(C#N)cc1: 25

**C9H15F2N (±0.9 kJ/mol)**

FC(F)[C@H]1CC[C@H]2CCC[C@H]2N1: 0
FC(F)[C@H]1CC[C@@H]2CCC[C@H]2N1: 3
FC(F)[C@H]1CC[C@@H]2CCC[C@@H]2N1: 7
FC(F)[C@H]1CC[C@H]2CCC[C@@H]2N1: 13

**C15H21N5OS (±1.3 kJ/mol)**

C[C@H](CO[C@]12Cc3[nH]cnc3N[C@@H]1CCCN2)c1cscn1: 0
C[C@H](CO[C@@]12Cc3[nH]cnc3N[C@@H]1CCCN2)c1cscn1: 1
C[C@H](CO[C@@]12Cc3[nH]cnc3N[C@H]1CCCN2)c1cscn1: 3
C[C@H](CO[C@]12Cc3[nH]cnc3N[C@H]1CCCN2)c1cscn1: 7

**C11H13ClN2O2 (±1.1 kJ/mol)**

CO/C(CC(N)=O)=N/Cc1ccc(Cl)cc1: 0
CO/C(CC(N)=O)=N\Cc1ccc(Cl)cc1: 13

**C8H14N2O4S (±1 kJ/mol)**

CS[C@]1([N+](=O)[O-])C[C@H](N)COC[C@@H]1C=O: 0
CS[C@]1([N+](=O)[O-])C[C@H](N)COC[C@H]1C=O: 5
CS[C@]1([N+](=O)[O-])C[C@@H](N)COC[C@@H]1C=O: 6
CS[C@]1([N+](=O)[O-])C[C@@H](N)COC[C@H]1C=O: 9

**C5H4ClF3O (±0.8 kJ/mol)**

C=C(/C=C/Cl)OC(F)(F)F: 0
C=C(/C=C\Cl)OC(F)(F)F: 13

**C11H15NS (±1 kJ/mol)**

CSc1cccc(/C=C/CCN)c1: 0
CSc1cccc(/C=C\CCN)c1: 2